## Geometry (calculated, gas phase, Å, at the energy minimum)

30
C12H14O4
C -1.1485 -1.2010 0.3004
C -2.4746 -1.8020 -0.0828
O -1.0979 0.9088 -2.6654
H 1.6701 -0.8466 -0.7070
H -4.6930 -3.0973 0.5038
C 1.5754 2.5733 1.0634
H 3.9166 3.2720 2.1424
H 3.7570 0.2000 0.0657
C 2.8141 0.7065 0.2277
H 1.5412 3.5348 1.5594
H -0.9925 0.6549 -3.5911
C -0.8097 -0.1830 -1.9385
C -3.8602 -3.6662 0.0992
H 4.5159 3.1841 0.4904
H -3.9693 -3.7406 -0.9792
C 1.6358 0.1120 -0.2042
H 4.8218 1.8562 1.6025
H -3.8119 -4.6503 0.5499
O -0.4905 -1.2348 -2.4311
O -2.6184 -3.0319 0.4268
C 0.4090 0.7454 -0.0049
H -0.3667 -1.9335 0.1079
C 2.8035 1.9461 0.8678
C 0.3928 1.9831 0.6301
O -3.3139 -1.2520 -0.7508
H -1.1548 -1.0104 1.3745
C -0.8822 0.0932 -0.4536
H -0.5505 2.4902 0.7862
H -1.7033 0.7900 -0.2932
C 4.0845 2.5992 1.3036
SMILES: COC(=O)C[C@H](C(=O)O)c1ccc(C)cc1

21
C6H12BrNO
H 0.1213 1.8047 1.2335
C 0.8324 1.3727 -0.7529
H -2.2937 -0.7816 1.6457
H 1.2241 0.4207 1.1351
C -0.0818 -0.7730 -1.6452
N -0.7847 0.0704 0.5401
O -0.6071 -0.9907 2.7075
C -0.4975 -1.1365 -0.2251
H -1.3991 -1.7490 -0.2472
H 1.7177 2.0035 -0.6807
H 0.0777 -0.4371 3.0866
H 0.2922 -1.7326 0.2536
H 0.0361 1.9510 -1.2229
H 1.9899 -0.3856 -1.2043
C 0.3842 0.9308 0.6350
H 0.1525 -1.6740 -2.2110
H -0.9033 -0.2587 -2.1453
Br 1.6522 0.6728 -3.3974
H -1.6467 0.7498 2.2761
C 1.1216 0.1454 -1.5920
C -1.3878 -0.2032 1.8110
SMILES: OCN1CCC(Br)CC1

45
C16H25NOS2
H -1.5179 0.4823 -1.7654
H -2.8005 -3.0607 -2.0396
C -1.8170 -0.5764 3.7517
C -0.1167 -0.9031 -2.5780
C -1.8654 -2.5815 -1.7410
C 1.2617 0.1060 0.2976
H -0.2448 2.6817 3.5441
H 0.2142 3.0123 1.8740
C -1.1800 1.4077 2.0827
N 3.4252 1.1821 0.2159
C -0.2457 0.0377 -0.1103
H 2.8521 -0.7808 -0.2654
H 0.7277 -0.8291 2.1901
H -2.0723 -1.3536 4.4286
H -2.6177 -2.4689 0.2521
C -1.1366 1.1078 0.5684
O 1.9099 -0.9974 -0.3369
H 1.5789 2.2557 0.3148
H 4.0159 1.7943 -0.3317
C -1.5142 0.2930 2.9729
H -1.1188 -2.4063 -3.7392
C 2.0169 1.3751 -0.1599
H 0.6672 -1.5209 -2.1469
C 0.0148 2.2173 2.5934
H 2.4372 -0.5690 1.9489
H 3.5528 1.4404 1.1875
S 1.5322 1.2991 2.9357
H -2.0243 2.1008 2.1665
H -2.1447 -1.0749 -3.2513
H -1.1533 -3.3872 -1.5401
C -2.0865 -1.8132 -0.4399
C -0.4513 0.2743 -1.6399
S 0.2719 1.8398 -2.2156
H 2.3816 0.6944 -2.1743
H 2.5218 2.4445 -1.9544
C -1.3501 -1.7430 -2.9032
C 1.4550 -0.1159 1.8156
H 0.2743 -0.4897 -3.5079
H -0.9340 2.0695 0.0935
H -2.1596 0.8468 0.2878
H -0.9530 -1.4013 1.3202
H -2.7583 -0.9674 -0.6131
H -0.0165 -2.1098 0.0294
C 1.9545 1.5587 -1.6650
C -0.7866 -1.3710 0.2471
SMILES: C#C[C@H]1CSC[C@]2(O)[C@@H](N)CS[C@H]3CCCCC[C@]32C1

45
C16H25NOS2
H -0.5313 0.3557 -3.5386
C 0.1729 2.6232 -0.2162
O 0.1368 -2.3544 0.8204
C 0.1241 -0.0140 -0.0851
S 0.4556 -0.1877 3.3173
H -0.8151 2.7472 0.2367
N 3.2024 -2.3976 0.3495
H -1.7742 -1.0293 0.0843
C 0.1959 -0.1658 -1.6405
H 1.8365 1.2872 -0.1061
H -5.5131 0.2509 1.8669
C 0.8089 1.3224 0.2723
H -1.3202 -1.6346 2.5748
H -1.8116 -0.0227 -2.4233
H 1.1703 0.2073 -1.9635
C -1.3614 -0.0456 0.3130
H -1.7985 -0.4166 3.7636
H 2.6422 -0.6703 -0.6091
S 0.1406 -1.9021 -2.1817
H -0.2780 -2.5655 -0.0284
C 0.9374 -1.1935 0.6089
H -1.8918 0.6529 -0.3297
H 2.3278 -0.1785 1.9149
H 0.9767 2.5619 -2.2260
C -1.1204 2.0208 -2.3188
H -0.1386 3.8722 -1.9188
C 1.4956 -0.8786 2.0009
H -1.3834 2.4360 -3.2928
C -1.2334 -0.5861 2.8475
H 1.6482 -3.4513 -1.2230
C -4.4526 0.2769 1.8306
C -1.7809 0.3237 1.7441
H 1.8873 -1.8186 2.3782
C 0.0369 2.8127 -1.7244
H 0.7874 3.4324 0.1843
C -3.2476 0.3136 1.7940
C 1.7402 -2.4035 -1.5069
H 0.8784 1.3991 1.3566
H 3.6946 -1.8840 1.0666
C 2.1630 -1.5944 -0.2794
C -0.8677 0.5196 -2.5136
H 2.5129 -2.3301 -2.2688
H -1.4479 1.3410 1.9661
H 2.7892 -3.2127 0.7867
H -1.9943 2.1810 -1.6834
SMILES: C#C[C@H]1CSC[C@]2(O)[C@@H](N)CS[C@H]3CCCCC[C@@]32C1

31
C10H18O3
H -1.5248 -3.7434 0.7505
C 0.5724 1.4746 -0.3654
H -1.4262 -5.6459 -0.8592
H -0.0347 1.3531 -1.2631
C 0.5472 -3.1277 0.4483
H -1.4972 1.8752 1.4154
H 0.2661 -5.1690 -1.3276
C 0.1992 2.7446 0.3803
C 0.6035 -0.8319 -0.0435
H -1.9039 2.6193 -0.1350
C 1.0561 2.8873 1.6352
H 2.1166 2.9171 1.3796
H 1.6227 1.4842 -0.6599
C -0.7061 -4.8521 -0.9799
C -1.2800 2.7132 0.7552
O 0.9783 -1.0163 -1.1732
H 1.5197 3.9531 -0.8529
C 0.4682 3.9130 -0.5648
O 0.3464 0.3529 0.5043
H 0.8923 2.0539 2.3162
H -0.5499 -2.9174 -2.0601
H -0.1319 3.8331 -1.4724
C -0.7520 -3.7086 -0.0046
H 0.9285 -3.6463 1.3249
H 0.8086 3.8120 2.1573
C -1.1960 -3.5035 -1.4251
H -1.5588 3.6347 1.2672
H -2.2535 -3.3873 -1.6046
O 0.3859 -1.7629 0.8835
H 0.2166 4.8548 -0.0772
H 1.2867 -3.1636 -0.3494
SMILES: CC(C)(C)COC(=O)OCC1CC1

41
C14H19F3O5
O 2.5209 -2.7765 2.0145
C 2.1469 -0.3480 -2.4693
H 0.8490 3.3615 -1.0104
O 1.6169 -0.9273 -1.3837
C 1.1633 -0.9028 1.3921
H 0.5675 -4.9118 -0.2331
C -2.8121 2.2424 -1.6445
C -1.6953 -0.5396 2.3275
C 1.2681 -4.4427 0.4478
H 1.5027 0.9564 2.3261
H -3.7154 1.6644 -1.8151
C 0.0555 -0.4629 0.4852
F 3.2176 -1.0354 -2.8219
C -0.7051 1.9571 -0.5589
H -2.0590 -0.5050 0.2021
C 0.3019 0.8694 -0.2163
C 0.3595 -0.4162 -0.9779
H 1.2692 1.2898 0.0211
C -1.3351 -0.9237 0.8975
H -1.3705 -2.0086 0.7936
C 1.7714 -0.0889 2.2580
H 0.2448 2.4700 -2.4189
F 1.2989 -0.3228 -3.5042
H -1.5977 0.5328 2.4973
H -2.0891 2.3161 1.1486
H -3.0368 3.0492 -0.9410
C 1.6040 -2.3313 1.3709
H -2.7240 -0.8215 2.5476
H -0.6999 3.7996 -1.7138
H -2.4829 2.6795 -2.5874
H -1.0488 -1.0399 3.0470
H 1.2367 -4.9173 1.4247
O -1.8507 1.3416 -1.1250
O -0.3871 3.3814 1.3621
H 2.5465 -0.4725 2.9051
F 2.5203 0.9190 -2.2539
H 2.2806 -4.4978 0.0571
C -1.1006 2.6211 0.7576
H -0.4448 -0.6457 -1.6615
C -0.0409 2.9627 -1.4911
O 0.8537 -3.0758 0.5445
SMILES: C=C(C(=O)OC)[C@]1(CC)[C@H](OC(F)(F)F)[C@H]1[C@](C)(C=O)OC